## Bond lengths and angles, computed (isolated molecules, atoms numbered as in the SMILES, hydrogens last)

### CC(=O)[C@H]1CC[C@@H]1c1ccc(N)cc1

bond	length (Å)
C1-C2	1.507
C2=O3	1.213
C2-C4	1.503
C4-C5	1.535
C5-C6	1.543
C6-C7	1.548
C7-C8	1.494
C8:C9	1.397
C9:C10	1.387
C10:C11	1.397
C11-N12	1.397
C11:C13	1.394
C13:C14	1.389
C7-C4	1.567
C14:C8	1.394
C1-H15	1.091
C1-H16	1.091
C1-H17	1.085
C4-H18	1.092
C5-H19	1.087
C5-H20	1.088
C6-H21	1.088
C6-H22	1.090
C7-H23	1.093
C9-H24	1.083
C10-H25	1.083
N12-H26	1.006
N12-H27	1.006
C13-H28	1.083
C14-H29	1.083

angle	value (degrees)
C1-C2-O3	122.3
C1-C2-C4	115.6
O3-C2-C4	122.0
C2-C4-C5	119.9
C2-C4-C7	114.6
C5-C4-C7	88.4
C4-C5-C6	88.4
C5-C6-C7	88.8
C6-C7-C8	121.2
C6-C7-C4	87.1
C8-C7-C4	119.7
C7-C8-C9	121.6
C7-C8-C14	120.9
C9-C8-C14	117.5

### CC(=O)[C@H]1CC[C@H]1c1ccc([N+](=O)[O-])cc1

bond	length (Å)
C1-C2	1.505
C2=O3	1.213
C2-C4	1.510
C4-C5	1.540
C5-C6	1.542
C6-C7	1.544
C7-C8	1.498
C8:C9	1.397
C9:C10	1.389
C10:C11	1.386
C11-N12	1.468
N12=O13	1.223
N12-O14	1.222
C11:C15	1.386
C15:C16	1.387
C7-C4	1.580
C16:C8	1.398
C1-H17	1.091
C1-H18	1.086
C1-H19	1.091
C4-H20	1.090
C5-H21	1.086
C5-H22	1.088
C6-H23	1.087
C6-H24	1.087
C7-H25	1.090
C9-H26	1.080
C10-H27	1.079
C15-H28	1.078
C16-H29	1.082

angle	value (degrees)
C1-C2-O3	122.1
C1-C2-C4	116.2
O3-C2-C4	121.7
C2-C4-C5	113.9
C2-C4-C7	111.2
C5-C4-C7	87.7
C4-C5-C6	89.3
C5-C6-C7	88.9
C6-C7-C8	121.9
C6-C7-C4	87.8
C8-C7-C4	119.7
C7-C8-C9	122.0
C7-C8-C16	119.3
C9-C8-C16	118.7

### CC(=O)[C@H]1CC[C@@H]1c1ccc([N+](=O)[O-])cc1

bond	length (Å)
C1-C2	1.506
C2=O3	1.213
C2-C4	1.504
C4-C5	1.553
C5-C6	1.544
C6-C7	1.543
C7-C8	1.497
C8:C9	1.400
C9:C10	1.386
C10:C11	1.388
C11-N12	1.467
N12=O13	1.222
N12-O14	1.223
C11:C15	1.384
C15:C16	1.390
C7-C4	1.544
C16:C8	1.394
C1-H17	1.091
C1-H18	1.090
C1-H19	1.085
C4-H20	1.093
C5-H21	1.090
C5-H22	1.086
C6-H23	1.087
C6-H24	1.090
C7-H25	1.092
C9-H26	1.082
C10-H27	1.078
C15-H28	1.078
C16-H29	1.081

angle	value (degrees)
C1-C2-O3	122.2
C1-C2-C4	116.1
O3-C2-C4	121.7
C2-C4-C5	117.4
C2-C4-C7	118.8
C5-C4-C7	88.1
C4-C5-C6	87.7
C5-C6-C7	88.5
C6-C7-C8	121.4
C6-C7-C4	88.1
C8-C7-C4	118.6
C7-C8-C9	119.1
C7-C8-C16	122.0
C9-C8-C16	119.0

### CC(=O)[C@H]1CC[C@H]1c1ccco1

bond	length (Å)
C1-C2	1.505
C2=O3	1.213
C2-C4	1.511
C4-C5	1.539
C5-C6	1.543
C6-C7	1.541
C7-C8	1.476
C8:C9	1.358
C9:C10	1.433
C10:C11	1.353
C11:O12	1.361
C7-C4	1.579
O12:C8	1.368
C1-H13	1.085
C1-H14	1.090
C1-H15	1.091
C4-H16	1.089
C5-H17	1.086
C5-H18	1.088
C6-H19	1.088
C6-H20	1.087
C7-H21	1.090
C9-H22	1.075
C10-H23	1.075
C11-H24	1.074

angle	value (degrees)
C1-C2-O3	122.0
C1-C2-C4	116.1
O3-C2-C4	121.9
C2-C4-C5	113.8
C2-C4-C7	110.6
C5-C4-C7	87.7
C4-C5-C6	89.1
C5-C6-C7	89.0
C6-C7-C8	118.9
C6-C7-C4	87.7
C8-C7-C4	119.8
C7-C8-C9	133.6
C7-C8-O12	116.5
C9-C8-O12	109.9

### CC(=O)[C@H]1CC[C@H]1c1cccs1

bond	length (Å)
C1-C2	1.505
C2=O3	1.213
C2-C4	1.510
C4-C5	1.540
C5-C6	1.542
C6-C7	1.544
C7-C8	1.488
C8:C9	1.370
C9:C10	1.422
C10:C11	1.365
C11:S12	1.712
C7-C4	1.580
S12:C8	1.723
C1-H13	1.091
C1-H14	1.086
C1-H15	1.091
C4-H16	1.090
C5-H17	1.086
C5-H18	1.088
C6-H19	1.087
C6-H20	1.087
C7-H21	1.090
C9-H22	1.080
C10-H23	1.079
C11-H24	1.076

angle	value (degrees)
C1-C2-O3	122.1
C1-C2-C4	116.1
O3-C2-C4	121.8
C2-C4-C5	113.9
C2-C4-C7	110.9
C5-C4-C7	87.7
C4-C5-C6	89.3
C5-C6-C7	89.0
C6-C7-C8	119.5
C6-C7-C4	87.8
C8-C7-C4	120.1
C7-C8-C9	128.9
C7-C8-S12	120.6
C9-C8-S12	110.5

### CC(=O)[C@H]1CC[C@@H]1c1cccs1

bond	length (Å)
C1-C2	1.506
C2=O3	1.212
C2-C4	1.504
C4-C5	1.535
C5-C6	1.543
C6-C7	1.548
C7-C8	1.484
C8:C9	1.369
C9:C10	1.422
C10:C11	1.364
C11:S12	1.713
C7-C4	1.567
S12:C8	1.725
C1-H13	1.091
C1-H14	1.092
C1-H15	1.085
C4-H16	1.092
C5-H17	1.086
C5-H18	1.088
C6-H19	1.090
C6-H20	1.087
C7-H21	1.092
C9-H22	1.080
C10-H23	1.079
C11-H24	1.076

angle	value (degrees)
C1-C2-O3	122.4
C1-C2-C4	115.7
O3-C2-C4	121.9
C2-C4-C5	120.0
C2-C4-C7	114.6
C5-C4-C7	88.2
C4-C5-C6	88.4
C5-C6-C7	88.6
C6-C7-C8	121.4
C6-C7-C4	87.1
C8-C7-C4	119.9
C7-C8-C9	127.9
C7-C8-S12	121.7
C9-C8-S12	110.5